Geometry (computed, isolated molecules, Å, at the energy minimum)

CCc1coc(NC/C=C\c2[nH]nc3cc(Cl)c(F)nc23)c1, C15H14ClFN4O:

36
C15H14ClFN4O
N 1.649 -0.341 0.270
H -2.980 2.469 -3.348
C -2.727 -0.005 -0.835
N -0.942 -1.567 0.020
C -3.386 0.015 -2.120
F 6.042 0.294 3.698
C -0.146 -1.759 2.338
H -4.576 3.137 -2.991
N 2.558 0.415 -0.355
C 5.603 1.110 1.538
C -2.890 -1.039 -2.806
H -4.756 0.713 -3.574
C -1.888 -1.070 -0.871
C 3.259 -0.212 1.725
H -2.107 -1.156 1.740
N 4.083 -0.297 2.804
C -3.821 2.427 -2.657
C 1.186 -1.591 2.382
H -3.464 2.749 -1.679
C -1.076 -1.059 1.390
Cl 7.129 1.903 1.573
C 4.780 1.201 0.451
H 1.751 -2.095 3.155
H -0.594 -2.423 3.065
H -3.079 -1.439 -3.784
O -1.960 -1.720 -2.052
C 3.553 0.510 0.545
H 5.061 1.772 -0.421
H -0.840 0.009 1.361
H 0.810 -0.649 -0.217
H -5.254 1.001 -1.920
C 5.192 0.343 2.678
H -2.869 0.679 -0.016
C -4.392 1.013 -2.590
H -0.899 -2.577 -0.012
C 1.990 -0.759 1.514

Rotational constants (GHz): 0.594, 0.092, 0.084

C=C[C@@H]1C[C@@H](F)[C@@H](Br)ON(C)[C@H]1C(C)(C)C(F)F, C12H19BrF3NO:

37
C12H19BrF3NO
F -3.273 -2.040 0.030
H -1.465 -0.299 2.880
C 1.150 0.060 -0.657
H -2.743 -0.220 -1.707
C 1.006 2.596 -0.084
C 0.131 2.617 1.154
H 2.084 -1.059 -3.013
C -0.875 -2.021 -1.366
H -1.789 -2.438 -1.784
C 2.580 -1.408 -2.116
C 2.217 -0.969 -0.913
H 3.375 -2.129 -2.237
C 1.865 1.348 -0.222
H -0.096 0.569 3.578
C -1.220 -0.916 -0.360
F -1.625 -2.489 1.385
H 0.124 -1.081 2.977
H -2.584 -0.740 1.345
H 1.650 3.477 -0.040
C -2.198 -1.488 0.655
H 0.515 -1.415 0.776
F 0.219 2.722 -1.218
Br -0.964 4.211 1.181
H 2.405 1.191 0.713
O -0.760 1.538 1.235
C 0.102 -0.493 0.360
C -1.960 0.213 -1.085
H -0.285 -1.617 -2.185
H 0.659 0.277 -1.605
H -1.291 0.780 -1.727
H 0.761 2.661 2.042
H 2.608 1.563 -0.992
H -0.305 -2.825 -0.903
N 0.049 0.388 1.524
C -0.389 -0.138 2.804
H -2.414 0.914 -0.390
H 2.735 -1.340 -0.032

Rotational constants (GHz): 0.457, 0.230, 0.187